Calculated electron affinities of radicals (gas phase, 298.15 K, ±0.6 kcal/mol):

radical	anion	electron affinity (kcal/mol)
CSSC[CH]C(=O)O	CSSC[CH-]C(=O)O	50.2
CSSCCC([O])=O	CSSCCC(=O)[O-]	85.6
[CH2]C(=O)OC1CCN(C(=O)OC)C(=O)C1	[CH2-]C(=O)OC1CCN(C(=O)OC)C(=O)C1	50.3
COC(=O)N1CCC(OC(C)=O)[CH]C1=O	COC(=O)N1CCC(OC(C)=O)[CH-]C1=O	55.0
CC(C)CN([NH])c1nnnc(F)c1Cl	CC(C)CN([NH-])c1nnnc(F)c1Cl	44.4